Computed enthalpies of isomers (isolated molecules, 298.15 K)

C7H17N5O4S (±0.012 eV)

isomer	relative enthalpy (eV)
NN[C@H]1CCO[C@](NC/C=N/O)(S(N)(=O)=O)C1	0.000
NN[C@H]1CCO[C@](NC/C=N\O)(S(N)(=O)=O)C1	0.042
NN[C@H]1CCO[C@@](NC/C=N/O)(S(N)(=O)=O)C1	0.127

C4H8N5OP (±0.009 eV)

isomer	relative enthalpy (eV)
C[P@](C/C=N\O)n1cnnn1	0.000
C[P@](C/C=N/O)n1cnnn1	0.019

C8H7ClO (±0.02 eV)

isomer	relative enthalpy (eV)
CC(=O)c1cccc(Cl)c1	0.000
CC(=O)c1ccccc1Cl	0.165
Cc1cccc(Cl)c1C=O	0.290
Clc1ccc([C@H]2CO2)cc1	1.288
CC#Cc1ccc(CCl)o1	2.227